**Computed tautomeric equilibria (isolated molecules, 298.15 K, ±0.02 eV)**

tautomer A,tautomer B,ΔH (A to B) (eV),ΔG (A to B) (eV)
CC(=O)NCOC(C)=O,C=C(O)NCOC(=C)O,2.260,2.302
CC(=O)NCOC(C)=O,C=C(O)NCOC(C)=O,1.045,1.080
CC(=O)NCOC(C)=O,CC(=O)OCN=C(C)O,0.561,0.617
CC(=O)NCOC(C)=O,C=C(O)OCN=C(C)O,1.763,1.831
C#CCNC(=O)C(N)NC(C)=O,C#CCN=C(O)C(N)N=C(C)O,0.984,1.031
C#CCNC(=O)C(N)NC(C)=O,C#CCNC(O)C(=N)NC(=C)O,1.679,1.717
C#CCNC(=O)C(N)NC(C)=O,C#CCN=C(O)C(N)NC(=C)O,1.702,1.736
C#CCNC(=O)C(N)NC(C)=O,C#CCNC(O)C(=N)NC(C)=O,0.726,0.742